Computed bond lengths and angles (isolated molecules, atoms numbered as in the SMILES, hydrogens last)

OCC[C@@H]1CC[C@@H](Cl)CC1:

| bond | length (Å) |
| --- | --- |
| O1-C2 | 1.423 |
| C2-C3 | 1.513 |
| C3-C4 | 1.526 |
| C4-C5 | 1.527 |
| C5-C6 | 1.527 |
| C6-C7 | 1.516 |
| C7-Cl8 | 1.798 |
| C7-C9 | 1.516 |
| C9-C10 | 1.527 |
| C10-C4 | 1.527 |

| angle | value (degrees) |
| --- | --- |
| O1-C2-C3 | 108.0 |
| C2-C3-C4 | 114.6 |
| C3-C4-C5 | 110.0 |
| C3-C4-C10 | 112.5 |
| C5-C4-C10 | 109.8 |
| C4-C5-C6 | 112.2 |
| C5-C6-C7 | 110.0 |
| C6-C7-Cl8 | 109.9 |
| C6-C7-C9 | 111.5 |
| Cl8-C7-C9 | 109.9 |
| C7-C9-C10 | 110.3 |
| C9-C10-C4 | 111.8 |

O=[N+]([O-])c1cc(Oc2ccccc2)n[nH]1:

| bond | length (Å) |
| --- | --- |
| O1=N2 | 1.227 |
| N2-O3 | 1.219 |
| N2-C4 | 1.432 |
| C4:C5 | 1.372 |
| C5:C6 | 1.408 |
| C6-O7 | 1.345 |
| O7-C8 | 1.390 |
| C8:C9 | 1.385 |
| C9:C10 | 1.391 |
| C10:C11 | 1.390 |
| C11:C12 | 1.391 |
| C12:C13 | 1.389 |
| C6:N14 | 1.328 |
| N14:N15 | 1.344 |
| N15:C4 | 1.342 |
| C13:C8 | 1.388 |

| angle | value (degrees) |
| --- | --- |
| O1-N2-O3 | 126.1 |
| O1-N2-C4 | 116.5 |
| O3-N2-C4 | 117.4 |
| N2-C4-C5 | 130.8 |
| N2-C4-N15 | 120.2 |
| C5-C4-N15 | 109.0 |
| C4-C5-C6 | 102.2 |
| C5-C6-O7 | 123.1 |
| C5-C6-N14 | 113.1 |
| O7-C6-N14 | 123.8 |
| C6-O7-C8 | 119.1 |
| O7-C8-C9 | 116.5 |
| O7-C8-C13 | 121.9 |
| C9-C8-C13 | 121.5 |

CO/C=C/CSC:

| bond | length (Å) |
| --- | --- |
| C1-O2 | 1.415 |
| O2-C3 | 1.352 |
| C3=C4 | 1.337 |
| C4-C5 | 1.491 |
| C5-S6 | 1.817 |
| S6-C7 | 1.798 |

| angle | value (degrees) |
| --- | --- |
| C1-O2-C3 | 115.6 |
| O2-C3-C4 | 127.9 |
| C3-C4-C5 | 121.1 |
| C4-C5-S6 | 113.3 |
| C5-S6-C7 | 99.1 |

CO/C=C\CSC:

| bond | length (Å) |
| --- | --- |
| C1-O2 | 1.417 |
| O2-C3 | 1.361 |
| C3=C4 | 1.334 |
| C4-C5 | 1.489 |
| C5-S6 | 1.817 |
| S6-C7 | 1.799 |

| angle | value (degrees) |
| --- | --- |
| C1-O2-C3 | 113.8 |
| O2-C3-C4 | 122.2 |
| C3-C4-C5 | 124.0 |
| C4-C5-S6 | 112.6 |
| C5-S6-C7 | 99.0 |